Reaction thermochemistry (calculated, isolated molecules, 298.15 K, machine-learned potential, ±0.6 kcal/mol)

reaction: reaction enthalpy (kcal/mol); Gibbs energy of reaction (kcal/mol); log10 K
- O=Cc1csc(O)n1 + C ⇌ C=O + Cc1csc(O)n1: 10.0; 8.6; -6.3
- O=Cc1csc(O)n1 + CO ⇌ COC(O)c1csc(O)n1: -9.3; 3.2; -2.4
- O=Cc1csc(O)n1 + [H][H] ⇌ OCc1csc(O)n1: -16.2; -7.8; 5.7
- O=Cc1csc(O)n1 + NO ⇌ ON=Cc1csc(O)n1 + O: -13.4; -11.8; 8.6
- O=Cc1csc(O)n1 + CN ⇌ CN=Cc1csc(O)n1 + O: -5.9; -4.7; 3.4
- O=Cc1csc(O)n1 + C#N ⇌ N#CC(O)c1csc(O)n1: -10.4; 0.5; -0.3
- O=Cc1csc(O)n1 + O ⇌ Oc1nc(C(O)O)cs1: -4.4; 6.8; -5.0
- O=Cc1csc(O)n1 + O[N+](=O)[O-] ⇌ O=Cc1nc(O)sc1[N+](=O)[O-] + O: -19.1; -18.0; 13.2
- CNS(=O)(=O)CS + ClCl ⇌ CNS(=O)(=O)C(S)Cl + Cl: -23.4; -22.7; 16.7
- CNS(=O)(=O)CS + ClCl ⇌ O=S(=O)(CS)NCCl + Cl: -30.6; -29.6; 21.7
- CC(C)(CS)[N+](=O)[O-] + ClCl ⇌ CC(C)(C(S)Cl)[N+](=O)[O-] + Cl: -25.1; -24.4; 17.9
- CC(C)(CS)[N+](=O)[O-] + 3 [H][H] ⇌ CC(C)(N)CS + 2 O: -103.6; -100.3; 73.5
- CC(C)(CS)[N+](=O)[O-] + C ⇌ CC(C)(C)[N+](=O)[O-] + CS: 3.2; 0.8; -0.6
- CC(C)(CS)[N+](=O)[O-] + ClCl ⇌ CC(CS)(CCl)[N+](=O)[O-] + Cl: -26.5; -25.9; 19.0
- N#Cc1cnoc1 + ClCl ⇌ N#Cc1cnoc1Cl + Cl: -24.9; -24.5; 17.9
- N#Cc1cnoc1 + O[N+](=O)[O-] ⇌ N#Cc1cnoc1[N+](=O)[O-] + O: -15.7; -14.5; 10.7
- N#Cc1cnoc1 + ClCl ⇌ N#Cc1conc1Cl + Cl: -24.5; -24.1; 17.6
- N#Cc1cnoc1 + C ⇌ C#N + Cc1cnoc1: 6.1; 5.3; -3.9
- N#Cc1cnoc1 + O[N+](=O)[O-] ⇌ N#Cc1conc1[N+](=O)[O-] + O: -16.2; -15.0; 11.0
- CN(C)c1coc(F)n1 + ClCl ⇌ CN(CCl)c1coc(F)n1 + Cl: -32.8; -32.3; 23.6
- CN(C)c1coc(F)n1 + ClCl ⇌ CN(C)c1nc(F)oc1Cl + Cl: -22.5; -22.2; 16.2
- CN(C)c1coc(F)n1 + O[N+](=O)[O-] ⇌ CN(C)c1nc(F)oc1[N+](=O)[O-] + O: -23.2; -22.4; 16.4
- OCC1CCCCS1 + ClCl ⇌ OCC1CCCC(Cl)S1 + Cl: -28.1; -27.6; 20.3
- OCC1CCCCS1 ⇌ C=C1CCCCS1 + O: 7.6; -3.9; 2.9
- OCC1CCCCS1 + OO ⇌ O=S1CCCCC1CO + O: -54.0; -52.4; 38.4
- OCC1CCCCS1 + C ⇌ CC1CCCCS1 + CO: 5.9; 3.5; -2.6
- OCC1CCCCS1 + ClCl ⇌ OC(Cl)C1CCCCS1 + Cl: -32.5; -32.1; 23.6
- OCC1CCCCS1 ⇌ O=CC1CCCCS1 + [H][H]: 17.7; 8.5; -6.2
- OCCc1cn[nH]c1 ⇌ O=CCc1cn[nH]c1 + [H][H]: 18.2; 9.0; -6.6
- OCCc1cn[nH]c1 + C ⇌ CCc1cn[nH]c1 + CO: 6.9; 4.5; -3.3
- OCCc1cn[nH]c1 ⇌ C=Cc1cn[nH]c1 + O: 6.8; -4.4; 3.2
- OCCc1cn[nH]c1 + ClCl ⇌ OCCc1c[nH]nc1Cl + Cl: -28.9; -28.3; 20.7
- OCCc1cn[nH]c1 + ClCl ⇌ OCC(Cl)c1cn[nH]c1 + Cl: -30.6; -29.7; 21.7
- OCCc1cn[nH]c1 + ClCl ⇌ OC(Cl)Cc1cn[nH]c1 + Cl: -34.7; -33.8; 24.8
- OCCc1cn[nH]c1 + C ⇌ CCO + Cc1cn[nH]c1: 3.6; 0.8; -0.6
- OCCc1cn[nH]c1 + ClCl ⇌ OCCc1cn[nH]c1Cl + Cl: -27.1; -26.5; 19.5
- FC1C=CC=C1 + Br ⇌ FC1C=CC(Br)C1: -19.3; -8.7; 6.4
- FC1C=CC=C1 + O ⇌ OC1CC=CC1F: -12.0; -0.9; 0.7
- FC1C=CC=C1 + ClCl ⇌ FC1(Cl)C=CC=C1 + Cl: -29.9; -29.3; 21.5
- FC1C=CC=C1 + C=C ⇌ FC1C2C=CC1CC2: -31.1; -17.2; 12.6
- FC1C=CC=C1 + Br ⇌ FC1C=CCC1Br: -18.2; -7.6; 5.5
- FC1C=CC=C1 + [H][H] ⇌ FC1C=CCC1: -31.6; -23.0; 16.8
- FC1C=CC=C1 + BrBr ⇌ FC1C=CC(Br)C1Br: -28.8; -17.6; 12.9
- FC1C=CC=C1 + O ⇌ OC1C=CC(F)C1: -12.4; -1.4; 1.0
- C#CCOP(OC)OC + C ⇌ C#CC + COP(OC)OC: 1.2; -0.5; 0.4
- C#CCOP(OC)OC + C ⇌ C#C + CCOP(OC)OC: 3.0; 2.9; -2.1
- C#CCOP(OC)OC + ClCl ⇌ C#CCOP(OC)OCCl + Cl: -30.0; -29.2; 21.4
- C#CCOP(OC)OC + [H][H] ⇌ C=CCOP(OC)OC: -42.9; -33.9; 24.9
- C#CCOP(OC)OC + ClCl ⇌ C#CC(Cl)OP(OC)OC + Cl: -28.4; -27.7; 20.3
- C#CCC=CCC#C + ClCl ⇌ C#CCC=CC(Cl)C#C + Cl: -25.8; -25.8; 18.9
- C#CCC=CCC#C + [H][H] ⇌ C#CCCCCC#C: -29.5; -20.5; 15.0
- C#CCC=CCC#C + Cl ⇌ C#CCCC(Cl)CC#C: -16.5; -6.0; 4.4
- C#CCC=CCC#C + C ⇌ C#CC + C#CCC=CC: 1.5; -0.3; 0.2
- C#CCC=CCC#C + C=CC=C ⇌ C#CCC1CC=CCC1CC#C: -41.6; -26.4; 19.3
- C#CCC=CCC#C + C ⇌ C#CCC + C#CCC=C: 4.6; 2.2; -1.6
- C#CCC=CCC#C + [H][H] ⇌ C#CCC=CCC=C: -39.9; -31.9; 23.4
- C#CCC=CCC#C + Br ⇌ C#CCCC(Br)CC#C: -18.4; -7.7; 5.7
- CCC=CC(=O)OO + [H][H] ⇌ CCCCC(=O)OO: -27.2; -18.6; 13.7
- CCC=CC(=O)OO + C=CC=C ⇌ CCC1CC=CCC1C(=O)OO: -37.8; -22.9; 16.8
- CCC=CC(=O)OO + Br ⇌ CCC(Br)CC(=O)OO: -15.1; -4.2; 3.1
- CCC=CC(=O)OO + C ⇌ C=CC(=O)OO + CCC: 6.7; 5.2; -3.8
- CCC=CC(=O)OO + O ⇌ CCCC(O)C(=O)OO: -6.4; 4.4; -3.2
- CCC=CC(=O)OO + CSC ⇌ CCC=CC(=O)O + CS(C)=O: -47.3; -47.3; 34.6
- CCC=CC(=O)OO + Br ⇌ CCCC(Br)C(=O)OO: -10.8; -0.3; 0.2
- CCC=CC(=O)OO + ClCl ⇌ CC(Cl)C=CC(=O)OO + Cl: -28.8; -28.3; 20.8
- COc1ccc(Cl)s1 + ClCl ⇌ COc1sc(Cl)cc1Cl + Cl: -25.4; -25.3; 18.6
- COc1ccc(Cl)s1 + O[N+](=O)[O-] ⇌ COc1sc(Cl)cc1[N+](=O)[O-] + O: -25.4; -24.2; 17.7
- COc1ccc(Cl)s1 + ClCl ⇌ COc1cc(Cl)c(Cl)s1 + Cl: -27.2; -26.8; 19.6
- COc1ccc(Cl)s1 + O[N+](=O)[O-] ⇌ COc1cc([N+](=O)[O-])c(Cl)s1 + O: -25.5; -24.1; 17.7
- COc1ccc(Cl)s1 + ClCl ⇌ ClCOc1ccc(Cl)s1 + Cl: -29.1; -28.3; 20.7